Calculated bond strengths (isolated molecules, 298.15 K, some bonds left out, ±0.019 eV)

CN(C)C=CB(O)O:

{"bond": "B-O", "radicals_formed": "CN(C)C=C[B]O + [OH]", "bond_dissociation_enthalpy_ev": 6.344}
{"bond": "C-B", "radicals_formed": "[CH]=CN(C)C + O[B]O", "bond_dissociation_enthalpy_ev": 5.256}
{"bond": "O-H", "radicals_formed": "CN(C)C=CB([O])O + [H]", "bond_dissociation_enthalpy_ev": 4.889}
{"bond": "C-H", "radicals_formed": "CN(C)C=[C]B(O)O + [H]", "bond_dissociation_enthalpy_ev": 4.723}
{"bond": "C-H", "radicals_formed": "CN(C)[C]=CB(O)O + [H]", "bond_dissociation_enthalpy_ev": 4.593}
{"bond": "C-N", "radicals_formed": "C[N]C + [CH]=CB(O)O", "bond_dissociation_enthalpy_ev": 4.235}
{"bond": "C-H", "radicals_formed": "[CH2]N(C)C=CB(O)O + [H]", "bond_dissociation_enthalpy_ev": 3.932}
{"bond": "C-N", "radicals_formed": "[CH3] + C[N]C=CB(O)O", "bond_dissociation_enthalpy_ev": 2.858}

CNc1conn1:

{"bond": "C-N", "radicals_formed": "C[NH] + [c]1conn1", "bond_dissociation_enthalpy_ev": 4.708}
{"bond": "C-H", "radicals_formed": "[CH2]Nc1conn1 + [H]", "bond_dissociation_enthalpy_ev": 4.025}
{"bond": "N-H", "radicals_formed": "C[N]c1conn1 + [H]", "bond_dissociation_enthalpy_ev": 3.741}
{"bond": "C-N", "radicals_formed": "[CH3] + [NH]c1conn1", "bond_dissociation_enthalpy_ev": 3.049}

O=C(O)C1=CCC1:

{"bond": "C-H", "radicals_formed": "O=C(O)C1=[C]CC1 + [H]", "bond_dissociation_enthalpy_ev": 4.887}
{"bond": "O-H", "radicals_formed": "[O]C(=O)C1=CCC1 + [H]", "bond_dissociation_enthalpy_ev": 4.771}
{"bond": "C-O", "radicals_formed": "O=[C]C1=CCC1 + [OH]", "bond_dissociation_enthalpy_ev": 4.707}
{"bond": "C-C", "radicals_formed": "O=[C]O + [C]1=CCC1", "bond_dissociation_enthalpy_ev": 4.613}
{"bond": "C-H", "radicals_formed": "O=C(O)C1=CC[CH]1 + [H]", "bond_dissociation_enthalpy_ev": 4.025}
{"bond": "C-H", "radicals_formed": "O=C(O)C1=C[CH]C1 + [H]", "bond_dissociation_enthalpy_ev": 3.824}